Dissociation curves, computed (gas phase, molecules kept rigid in the shapes that they have in contact, zero with the same shapes far apart, machine-learned potential, ±0.004 eV)

**CS/C=[N+](/C)[O-] and Oc1ccccc1, O···H**

distance (Å): energy (eV)
1.37: -0.244
1.57: -0.532
1.77: -0.594
1.97: -0.561
2.17: -0.493
2.47: -0.384
2.77: -0.291
3.27: -0.183
3.77: -0.118
4.77: -0.054
5.77: -0.028
7.77: -0.011

**CN and CC(C)(C)C, C···C**

3.37: -0.051
3.57: -0.088
3.77: -0.097
3.97: -0.092
4.17: -0.081
4.47: -0.063
4.77: -0.047
5.27: -0.028
5.77: -0.017
6.77: -0.007
7.77: -0.003
9.77: -0.001

**C=O and C#N, O···H**

1.69: -0.081
1.89: -0.182
2.09: -0.204
2.29: -0.193
2.49: -0.170
2.79: -0.135
3.09: -0.106
3.59: -0.072
4.09: -0.051
5.09: -0.028
6.09: -0.017
8.09: -0.008